Conformers (calculated, gas phase, atoms numbered as in the SMILES, hydrogens last, ±0.1 kcal/mol):

**NC[C@@H]1CC[C@@H]2CCc3nn[nH]c3O[C@@H]2N1**

conformer	shape	ΔE (kcal/mol)
1	H17-N1-C2-C3 -170°; N1-C2-C3-C4 180°	0.00
2	H17-N1-C2-C3 75°; N1-C2-C3-C4 -178°	2.03
3	H17-N1-C2-C3 62°; N1-C2-C3-C4 -64°	2.41
4	H17-N1-C2-C3 -72°; N1-C2-C3-C4 -65°	2.55

**NC[C@@H]1CC[C@@H]2CCc3nn[nH]c3O[C@H]2N1**

conformer	shape	ΔE (kcal/mol)
1	H17-N1-C2-C3 -171°; N1-C2-C3-C4 179°	0.00
2	H17-N1-C2-C3 72°; N1-C2-C3-C4 180°	1.78
3	H17-N1-C2-C3 44°; N1-C2-C3-C4 62°	2.42
4	H17-N1-C2-C3 60°; N1-C2-C3-C4 -61°	2.42
5	H17-N1-C2-C3 155°; N1-C2-C3-C4 67°	3.03